Conformers of CCOc1nccnc1NC(=O)c1nc(C)sc1N(C)CS, computed (gas phase, atoms numbered as in the SMILES, hydrogens last, ±0.4 kJ/mol)

{"conformer": "1", "shape": "C1-C2-O3-C4 81°; C2-O3-C4-N5 2°; N8-C9-N10-C11 -4°; C9-N10-C11-O12 1°; N10-C11-C13-N14 2°; hydrogen bond N10-H···N14 2.12 Å", "delta_e_kj_per_mol": 0.00}
{"conformer": "2", "shape": "C1-C2-O3-C4 -85°; C2-O3-C4-N5 5°; N8-C9-N10-C11 -127°; C9-N10-C11-O12 -4°; N10-C11-C13-N14 -6°", "delta_e_kj_per_mol": 1.66}
{"conformer": "3", "shape": "C1-C2-O3-C4 83°; C2-O3-C4-N5 -4°; N8-C9-N10-C11 128°; C9-N10-C11-O12 3°; N10-C11-C13-N14 10°", "delta_e_kj_per_mol": 2.13}
{"conformer": "4", "shape": "C1-C2-O3-C4 -180°; C2-O3-C4-N5 0°; N8-C9-N10-C11 -6°; C9-N10-C11-O12 0°; N10-C11-C13-N14 7°; hydrogen bond N10-H···N14 2.13 Å", "delta_e_kj_per_mol": 10.33}
{"conformer": "5", "shape": "C1-C2-O3-C4 81°; C2-O3-C4-N5 2°; N8-C9-N10-C11 -7°; C9-N10-C11-O12 1°; N10-C11-C13-N14 6°; hydrogen bond N10-H···N14 2.13 Å", "delta_e_kj_per_mol": 12.36}